## Conformers, computed (gas phase, atoms numbered as in the SMILES, hydrogens last, machine-learned potential, ±0.004 eV)

### C#CC/C=C\C=N\c1ccc(N)cc1

| conformer | shape | relative energy (eV) |
| --- | --- | --- |
| 1 | C2-C3-C4-C5 -130°; C4-C5-C6-N7 -178°; C6-N7-C8-C9 37°; C10-C11-N12-H23 156° | 0.000 |
| 2 | C2-C3-C4-C5 -121°; C4-C5-C6-N7 -180°; C6-N7-C8-C9 -146°; C10-C11-N12-H23 156° | 0.002 |
| 3 | C2-C3-C4-C5 118°; C4-C5-C6-N7 180°; C6-N7-C8-C9 -146°; C10-C11-N12-H23 -27° | 0.004 |
| 4 | C2-C3-C4-C5 92°; C4-C5-C6-N7 -179°; C6-N7-C8-C9 -34°; C10-C11-N12-H23 157° | 0.017 |
| 5 | C2-C3-C4-C5 -158°; C4-C5-C6-N7 -15°; C6-N7-C8-C9 -38°; C10-C11-N12-H23 157° | 0.046 |

### CCC#C[C@]1(N)OC[C@H]1B(O)O

| conformer | shape | relative energy (eV) |
| --- | --- | --- |
| 1 | C4-C5-N6-H18 -35°; C8-C9-B10-O11 -57°; C9-B10-O11-H23 -179°; C9-B10-O12-H24 -7°; hydrogen bond O12-H···N6 1.96 Å | 0.000 |
| 2 | C4-C5-N6-H18 -170°; C8-C9-B10-O11 -139°; C9-B10-O11-H23 180°; C9-B10-O12-H24 -2°; hydrogen bond O12-H···O7 2.25 Å | 0.111 |
| 3 | C4-C5-N6-H18 -155°; C8-C9-B10-O11 -56°; C9-B10-O11-H23 1°; C9-B10-O12-H24 -7°; hydrogen bond O12-H···N6 1.98 Å | 0.124 |
| 4 | C4-C5-N6-H18 -167°; C8-C9-B10-O11 -156°; C9-B10-O11-H23 -3°; C9-B10-O12-H24 178° | 0.125 |
| 5 | C4-C5-N6-H18 -47°; C8-C9-B10-O11 32°; C9-B10-O11-H23 179°; C9-B10-O12-H24 -177° | 0.252 |

### CCC#C[C@]1(N)OC[C@@H]1B(O)O

| conformer | shape | relative energy (eV) |
| --- | --- | --- |
| 1 | C4-C5-N6-H18 -50°; C8-C9-B10-O11 -98°; C9-B10-O11-H23 1°; C9-B10-O12-H24 -178° | 0.000 |
| 2 | C4-C5-N6-H18 -48°; C8-C9-B10-O11 -158°; C9-B10-O11-H23 5°; C9-B10-O12-H24 -2° | 0.140 |
| 3 | C4-C5-N6-H18 -49°; C8-C9-B10-O11 180°; C9-B10-O11-H23 177°; C9-B10-O12-H24 -179° | 0.235 |
| 4 | C4-C5-N6-H18 41°; C8-C9-B10-O11 4°; C9-B10-O11-H23 -178°; C9-B10-O12-H24 177° | 0.333 |
| 5 | C4-C5-N6-H18 61°; C8-C9-B10-O11 175°; C9-B10-O11-H23 177°; C9-B10-O12-H24 -178° | 0.365 |

### O=C[C@H]1C[C@@H](C2CC2)C(=O)O1

| conformer | shape | relative energy (eV) |
| --- | --- | --- |
| 1 | O1-C2-C3-C4 90°; C4-C5-C6-C7 -158° | 0.000 |
| 2 | O1-C2-C3-C4 90°; C4-C5-C6-C7 86° | 0.010 |
| 3 | O1-C2-C3-C4 43°; C4-C5-C6-C7 -164° | 0.017 |
| 4 | O1-C2-C3-C4 88°; C4-C5-C6-C7 37° | 0.024 |

### CO[C@]1(Cl)CC[C@H]2[C@@H](CCC[C@@H]2C(N)=O)C1

| conformer | shape | relative energy (eV) |
| --- | --- | --- |
| 1 | C1-O2-C3-Cl4 -68°; C11-C12-C13-N14 96°; C12-C13-N14-H33 1° | 0.000 |
| 2 | C1-O2-C3-Cl4 67°; C11-C12-C13-N14 93°; C12-C13-N14-H33 -172° | 0.002 |
| 3 | C1-O2-C3-Cl4 -66°; C11-C12-C13-N14 110°; C12-C13-N14-H33 5° | 0.053 |
| 4 | C1-O2-C3-Cl4 -67°; C11-C12-C13-N14 -67°; C12-C13-N14-H33 -174° | 0.068 |

### CO[C@]1(Cl)CC[C@@H]2[C@H](CCC[C@H]2C(N)=O)C1

| conformer | shape | relative energy (eV) |
| --- | --- | --- |
| 1 | C1-O2-C3-Cl4 68°; C11-C12-C13-N14 -110°; C12-C13-N14-H33 175°; O2 on C3 equatorial; Cl4 on C3 axial; C12 on C7 equatorial; C9 on C8 equatorial; C6 on C7 equatorial; C16 on C8 equatorial; C13 on C12 equatorial | 0.000 |
| 2 | C1-O2-C3-Cl4 -68°; C11-C12-C13-N14 -112°; C12-C13-N14-H33 -7°; O2 on C3 equatorial; Cl4 on C3 axial; C12 on C7 equatorial; C9 on C8 equatorial; C6 on C7 equatorial; C16 on C8 equatorial; C13 on C12 equatorial | 0.002 |
| 3 | C1-O2-C3-Cl4 68°; C11-C12-C13-N14 66°; C12-C13-N14-H33 -14°; O2 on C3 equatorial; Cl4 on C3 axial; C12 on C7 equatorial; C9 on C8 equatorial; C6 on C7 equatorial; C16 on C8 equatorial; C13 on C12 equatorial | 0.078 |